Conformers, calculated (gas phase, atoms numbered as in the SMILES, hydrogens last, machine-learned potential, ±0.4 kJ/mol)

**C[C@@H]1N[C@@]23[C@@H]([C@H](C)Cl)CO[C@]2(C(F)(F)F)CN[C@@]3(F)S1**

| conformer | shape | energy above the lowest (kJ/mol) |
| --- | --- | --- |
| 1 | C4-C5-C6-C7 -161°; O10-C11-C12-F13 -63° | 0.00 |
| 2 | C4-C5-C6-C7 -58°; O10-C11-C12-F13 64° | 2.74 |
| 3 | C4-C5-C6-C7 52°; O10-C11-C12-F13 -61° | 5.26 |
| 4 | C4-C5-C6-C7 -156°; O10-C11-C12-F13 -180° | 8.10 |
| 5 | C4-C5-C6-C7 51°; O10-C11-C12-F13 60° | 9.72 |

**C[C@@H]1N[C@@]23[C@H]([C@H](C)Cl)CO[C@]2(C(F)(F)F)CN[C@@]3(F)S1**

| conformer | shape | energy above the lowest (kJ/mol) |
| --- | --- | --- |
| 1 | C4-C5-C6-C7 -180°; O10-C11-C12-F13 63° | 0.00 |
| 2 | C4-C5-C6-C7 -117°; O10-C11-C12-F13 -175° | 18.34 |
| 3 | C4-C5-C6-C7 -179°; O10-C11-C12-F13 66° | 22.14 |